Geometry and vibrations (computed, isolated molecules, Å, at the energy minimum):

CC(C)[C@H]1C[C@H](N(C)C2CCCC2)OCO1, C13H25NO2

41
C13H25NO2
C 3.6880 0.8849 -2.2397
C 2.3514 0.1838 -2.0291
C 2.1536 -0.8966 -3.0884
C 1.2045 1.2002 -2.0899
C -0.1798 0.6501 -1.7356
C -0.2920 0.4405 -0.2358
N -1.5571 -0.0678 0.1984
C -2.6916 0.7606 -0.1995
C -1.5916 -0.3156 1.6427
C -0.4238 -1.1433 2.1753
C -0.9356 -1.5965 3.5379
C -2.3943 -1.9890 3.2675
C -2.8314 -1.1299 2.0592
O 0.0026 1.6928 0.4119
C 1.2954 2.1116 0.0821
O 1.4524 2.3583 -1.2863
H 3.7023 1.3888 -3.2082
H 3.8735 1.6355 -1.4750
H 4.5037 0.1625 -2.2241
H 2.3655 -0.3006 -1.0491
H 3.0121 -1.5671 -3.1082
H 2.0629 -0.4450 -4.0787
H 1.2661 -1.5010 -2.9100
H 1.1791 1.5884 -3.1106
H -0.9123 1.3900 -2.0514
H -0.3853 -0.2835 -2.2569
H 0.4709 -0.2768 0.0818
H -2.7367 0.8481 -1.2811
H -3.6090 0.2780 0.1257
H -2.6498 1.7653 0.2363
H -1.5937 0.6419 2.1833
H -0.2674 -2.0063 1.5214
H 0.5075 -0.5824 2.2422
H -0.8954 -0.7564 4.2337
H -0.3496 -2.4070 3.9684
H -3.0282 -1.8308 4.1379
H -2.4547 -3.0476 3.0170
H -3.1302 -1.7596 1.2206
H -3.6742 -0.4867 2.3057
H 2.0190 1.3544 0.4174
H 1.4733 3.0535 0.5913

Harmonic vibrations (cm^-1): 32, 39, 43, 59, 96, 121, 144, 171, 194, 211, 224, 247, 259, 276, 329, 332, 365, 386, 405, 417, 450, 492, 520, 554, 602, 618, 637, 734, 790, 826, 838, 857, 886, 900, 921, 933, 947, 950, 959, 975, 990, 1007, 1013, 1050, 1058, 1072, 1085, 1094, 1122, 1136, 1151, 1156, 1172, 1198, 1201, 1206, 1216, 1238, 1239, 1268, 1287, 1292, 1304, 1307, 1318, 1324, 1335, 1345, 1352, 1354, 1369, 1375, 1389, 1401, 1406, 1410, 1425, 1438, 1447, 1462, 1482, 1493, 1494, 1497, 1497, 1502, 1512, 1514, 1518, 1520, 1524, 1526, 2961, 2962, 2998, 3023, 3028, 3030, 3033, 3039, 3045, 3051, 3051, 3063, 3077, 3092, 3099, 3101, 3104, 3107, 3112, 3118, 3119, 3132, 3133, 3139, 3150
Zero-point energy: 984 kJ/mol
Entropy at 298.15 K (vibrations below 60 cm^-1 counted as 60): 543.1 J/(mol K)
Rotational constants (GHz): 0.987, 0.272, 0.262

CC(C)/C=C\B(O)O, C5H11BO2

19
C5H11BO2
C -2.1235 0.5546 -0.3338
C -0.6019 0.6815 -0.2780
C -0.1347 1.8520 -1.1422
C 0.0249 -0.5867 -0.7706
C 0.8749 -1.3989 -0.1215
B 1.4472 -1.2532 1.3196
O 2.2590 -2.2190 1.8574
O 1.1809 -0.1728 2.1080
H -2.4561 0.3586 -1.3552
H -2.5965 1.4775 0.0009
H -2.4749 -0.2598 0.2982
H -0.2963 0.8576 0.7505
H -0.6079 2.7784 -0.8169
H -0.4011 1.6887 -2.1885
H 0.9453 1.9782 -1.0829
H -0.2664 -0.8538 -1.7861
H 1.1998 -2.2728 -0.6826
H 2.4120 -2.9532 1.2637
H 1.6153 -0.2568 2.9599

Harmonic vibrations (cm^-1): 21, 33, 144, 195, 228, 244, 275, 333, 398, 406, 456, 516, 589, 646, 674, 762, 794, 866, 935, 950, 976, 1017, 1032, 1043, 1133, 1140, 1195, 1275, 1316, 1349, 1362, 1398, 1416, 1428, 1464, 1494, 1497, 1509, 1517, 1678, 3026, 3028, 3084, 3094, 3098, 3111, 3116, 3118, 3128, 3850, 3895
Zero-point energy: 426 kJ/mol
Entropy at 298.15 K (vibrations below 60 cm^-1 counted as 60): 399.1 J/(mol K)
Rotational constants (GHz): 3.847, 1.005, 0.958